## Electron affinities of radicals, calculated (isolated molecules, 298.15 K, from a machine-learned potential, ±1.9 kJ/mol)

| radical | anion | electron affinity (kJ/mol) |
| --- | --- | --- |
| COCNC(=S)N[S] | COCNC(=S)N[S-] | 254 |
| COCNC(=S)[N]S | COCNC(=S)[N-]S | 266 |
| COC[N]C(=S)NS | COC[N-]C(=S)NS | 311 |